# Bond dissociation enthalpy by substituent, calculated (isolated molecules, 298.15 K, machine-learned potential, ±0.5 kcal/mol)

{"substituent": "acetyl", "molecule": "C=CCCC(C=C)C(C)=O", "product": "C=CCC[C](C=C)C(C)=O + [H]", "bond_dissociation_enthalpy_kcal_per_mol": 79.1}
{"substituent": "4-nitrophenyl", "molecule": "C=CCCC(C=C)c1ccc([N+](=O)[O-])cc1", "product": "C=CCC[C](C=C)c1ccc([N+](=O)[O-])cc1 + [H]", "bond_dissociation_enthalpy_kcal_per_mol": 81.1}
{"substituent": "fluoro", "molecule": "C=CCCC(F)C=C", "product": "C=CCC[C](F)C=C + [H]", "bond_dissociation_enthalpy_kcal_per_mol": 84.2}
{"substituent": "propargyl", "molecule": "C#CCC(C=C)CCC=C", "product": "C#CC[C](C=C)CCC=C + [H]", "bond_dissociation_enthalpy_kcal_per_mol": 84.6}
{"substituent": "methylsulfonyl", "molecule": "C=CCCC(C=C)S(C)(=O)=O", "product": "C=CCC[C](C=C)S(C)(=O)=O + [H]", "bond_dissociation_enthalpy_kcal_per_mol": 85.3}

{"substituent": "vinyl", "molecule": "C=CCCCCC(C)C", "product": "C=C[CH]CCCC(C)C + [H]", "bond_dissociation_enthalpy_kcal_per_mol": 85.2}
{"substituent": "dimethylamino", "molecule": "CC(C)CCCCN(C)C", "product": "CC(C)CCC[CH]N(C)C + [H]", "bond_dissociation_enthalpy_kcal_per_mol": 91.9}
{"substituent": "acetoxy", "molecule": "CC(=O)OCCCCC(C)C", "product": "CC(=O)O[CH]CCCC(C)C + [H]", "bond_dissociation_enthalpy_kcal_per_mol": 98.0}
{"substituent": "bromo", "molecule": "CC(C)CCCCBr", "product": "CC(C)CCC[CH]Br + [H]", "bond_dissociation_enthalpy_kcal_per_mol": 98.6}
{"substituent": "ethyl", "molecule": "CCCCCCC(C)C", "product": "CC[CH]CCCC(C)C + [H]", "bond_dissociation_enthalpy_kcal_per_mol": 98.7}

{"substituent": "methyl", "molecule": "C#Cc1cscc1C", "product": "C#Cc1cs[c]c1C + [H]", "bond_dissociation_enthalpy_kcal_per_mol": 117.9}
{"substituent": "acetoxy", "molecule": "C#Cc1cscc1OC(C)=O", "product": "C#Cc1cs[c]c1OC(C)=O + [H]", "bond_dissociation_enthalpy_kcal_per_mol": 118.0}
{"substituent": "acetyl", "molecule": "C#Cc1cscc1C(C)=O", "product": "C#Cc1cs[c]c1C(C)=O + [H]", "bond_dissociation_enthalpy_kcal_per_mol": 118.5}
{"substituent": "methylthio", "molecule": "C#Cc1cscc1SC", "product": "C#Cc1cs[c]c1SC + [H]", "bond_dissociation_enthalpy_kcal_per_mol": 118.7}
{"substituent": "methoxycarbonyl", "molecule": "C#Cc1cscc1C(=O)OC", "product": "C#Cc1cs[c]c1C(=O)OC + [H]", "bond_dissociation_enthalpy_kcal_per_mol": 118.9}